## Proton affinities, computed (gas phase, 298.15 K, machine-learned potential, ±0.02 eV)

### CC(O)C(O)Br

ion formed	atom	proton affinity (eV)
CC([OH2+])C(O)Br	O	8.152
CC(O)C([OH2+])Br	O	7.924

### CSc1cc(N)on1

ion formed	atom	proton affinity (eV)
CSc1cc(N)o[nH+]1	N	9.484
C[SH+]c1cc(N)on1	S	8.414
CSc1cc([NH3+])on1	N	8.391

### CSC1CCN(NC(C)=O)CC1

ion formed	atom	proton affinity (eV)
CSC1CC[NH+](NC(C)=O)CC1	N	9.848
CSC1CCN(NC(C)=[OH+])CC1	O	9.364
C[SH+]C1CCN(NC(C)=O)CC1	S	8.943

### COC(Cc1ccc(OC)cc1)=NCOC(C)=O

ion formed	atom	proton affinity (eV)
COC(Cc1ccc(OC)cc1)=[NH+]COC(C)=O	N	10.202
COC(Cc1ccc(OC)cc1)=NC[OH+]C(C)=O	O	8.591

### C=CC(OCC=CC(F)(F)F)c1ccccc1

ion formed	atom	proton affinity (eV)
C=CC([OH+]CC=CC(F)(F)F)c1ccccc1	O	8.598

### CS(=O)(=O)COc1ccccc1

ion formed	atom	proton affinity (eV)
CS(=O)(=[OH+])COc1ccccc1	O	8.425
CS(=O)(=O)C[OH+]c1ccccc1	O	8.120

### COC1SC(F)(Cl)NCC1C

ion formed	atom	proton affinity (eV)
COC1SC(F)(Cl)[NH2+]CC1C	N	9.222
COC1[SH+]C(F)(Cl)NCC1C	S	8.581

### CN(C)CC=NCC=O

ion formed	atom	proton affinity (eV)
C[NH+](C)CC=NCC=O	N	10.197
CN(C)CC=[NH+]CC=O	N	9.927

### O=CC(=O)c1cccs1

ion formed	atom	proton affinity (eV)
O=CC(=[OH+])c1cccs1	O	8.758
O=C(C=[OH+])c1cccs1	O	8.150

### c1cc2[nH]ccc2nn1

ion formed	atom	proton affinity (eV)
c1cc2n[nH+]ccc2[nH]1	N	10.094
c1cc2[nH]ccc2[nH+]n1	N	9.984

### CC(=O)Oc1ccc2cc(C(C)C)oc2c1

ion formed	atom	proton affinity (eV)
CC(=[OH+])Oc1ccc2cc(C(C)C)oc2c1	O	8.879
CC(=O)[OH+]c1ccc2cc(C(C)C)oc2c1	O	8.040